Calculated acidities (isolated molecules, 298.15 K, ±0.5 kcal/mol)

CC(=O)COB(O)O:

ion formed,atom,deprotonation enthalpy (kcal/mol)
[CH2-]C(=O)COB(O)O,C,346.8
CC(=O)[CH-]OB(O)O,C,346.9
CC(=O)COB([O-])O,O,348.2

CC(=O)NCOB(O)O:

ion formed,atom,deprotonation enthalpy (kcal/mol)
CC(=O)[N-]COB(O)O,N,344.7
CC(=O)NCOB([O-])O,O,346.3
[CH2-]C(=O)NCOB(O)O,C,358.3

CCCOB(O)O:

ion formed,atom,deprotonation enthalpy (kcal/mol)
CCCOB([O-])O,O,358.1

COB(O)O:

ion formed,atom,deprotonation enthalpy (kcal/mol)
COB([O-])O,O,361.3

COC(=O)COB(O)O:

ion formed,atom,deprotonation enthalpy (kcal/mol)
COC(=O)COB([O-])O,O,352.5
COC(=O)[CH-]OB(O)O,C,357.5

COCCOB(O)O:

ion formed,atom,deprotonation enthalpy (kcal/mol)
COCCOB([O-])O,O,355.9

C[Si](C)(C)COB(O)O:

ion formed,atom,deprotonation enthalpy (kcal/mol)
C[Si](C)(C)COB([O-])O,O,356.1

N#CCOB(O)O:

ion formed,atom,deprotonation enthalpy (kcal/mol)
N#CCOB([O-])O,O,345.4
N#C[CH-]OB(O)O,C,360.1